# Bond dissociation enthalpy by substituent (computed, gas phase, 298.15 K, machine-learned potential, ±0.02 eV)

| substituent | molecule | product | bond dissociation enthalpy (eV) |
| --- | --- | --- | --- |
| cyano | N#CCC(O)CC1CC1 | N#CCC(O)[CH]C1CC1 + [H] | 4.243 |
| peroxycarboxy | O=C(CC(O)CC1CC1)OO | O=C(CC(O)[CH]C1CC1)OO + [H] | 4.263 |
| phenyl | OC(Cc1ccccc1)CC1CC1 | OC([CH]C1CC1)Cc1ccccc1 + [H] | 4.268 |
| ethyl | CCCC(O)CC1CC1 | CCCC(O)[CH]C1CC1 + [H] | 4.268 |
| bromo | OC(CBr)CC1CC1 | OC([CH]C1CC1)CBr + [H] | 4.309 |